Conformers (computed, gas phase, atoms numbered as in the SMILES, hydrogens last, ±0.4 kJ/mol):

CC(C)(C)[C@@H](CB(O)O)C(=O)O

conformer	shape	energy above the lowest (kJ/mol)
1	C1-C2-C5-C6 72°; C2-C5-C6-B7 -161°; C5-C6-B7-O8 -16°; C6-B7-O8-H25 -6°; C6-B7-O9-H26 179°; hydrogen bond O8-H···O11 1.94 Å	0.00
2	C1-C2-C5-C6 69°; C2-C5-C6-B7 -174°; C5-C6-B7-O8 -174°; C6-B7-O8-H25 2°; C6-B7-O9-H26 -179°	4.94
3	C1-C2-C5-C6 -171°; C2-C5-C6-B7 -72°; C5-C6-B7-O8 129°; C6-B7-O8-H25 177°; C6-B7-O9-H26 1°	14.79
4	C1-C2-C5-C6 -169°; C2-C5-C6-B7 -170°; C5-C6-B7-O8 98°; C6-B7-O8-H25 -177°; C6-B7-O9-H26 175°	23.95

CC(C)(C)[C@@H](CO)C(=O)O

conformer	shape	energy above the lowest (kJ/mol)
1	C1-C2-C5-C6 -82°; C2-C5-C6-O7 58°; C5-C6-O7-H23 61°; C2-C5-C8-O9 -101°; C5-C8-O10-H24 -179°; hydrogen bond O7-H···O9 2.09 Å	0.00
2	C1-C2-C5-C6 -60°; C2-C5-C6-O7 178°; C5-C6-O7-H23 -78°; C2-C5-C8-O9 -92°; C5-C8-O10-H24 180°	1.69
3	C1-C2-C5-C6 72°; C2-C5-C6-O7 -169°; C5-C6-O7-H23 -163°; C2-C5-C8-O9 -76°; C5-C8-O10-H24 -179°	4.94
4	C1-C2-C5-C6 47°; C2-C5-C6-O7 178°; C5-C6-O7-H23 -75°; C2-C5-C8-O9 79°; C5-C8-O10-H24 178°	6.18
5	C1-C2-C5-C6 -47°; C2-C5-C6-O7 -178°; C5-C6-O7-H23 59°; C2-C5-C8-O9 107°; C5-C8-O10-H24 -178°	9.63

CC(C)(C)[C@@H](Cc1ccco1)C(=O)O

conformer	shape	energy above the lowest (kJ/mol)
1	C1-C2-C5-C6 -171°; C2-C5-C6-C7 -170°; C5-C6-C7-C8 -104°; C2-C5-C12-O13 -76°; C5-C12-O14-H30 180°	0.00
2	C1-C2-C5-C6 72°; C2-C5-C6-C7 -162°; C5-C6-C7-C8 117°; C2-C5-C12-O13 -74°; C5-C12-O14-H30 -180°	4.31
3	C1-C2-C5-C6 -166°; C2-C5-C6-C7 -62°; C5-C6-C7-C8 124°; C2-C5-C12-O13 -76°; C5-C12-O14-H30 -179°	4.66
4	C1-C2-C5-C6 74°; C2-C5-C6-C7 -169°; C5-C6-C7-C8 3°; C2-C5-C12-O13 102°; C5-C12-O14-H30 -179°	5.35
5	C1-C2-C5-C6 48°; C2-C5-C6-C7 63°; C5-C6-C7-C8 -126°; C2-C5-C12-O13 -2°; C5-C12-O14-H30 -180°	11.85

CC(C)(C)C[C@@H](C(=O)O)c1cccs1

conformer	shape	energy above the lowest (kJ/mol)
1	C1-C2-C5-C6 -174°; C2-C5-C6-C7 80°; C5-C6-C7-O8 40°; C6-C7-O9-H27 -177°; C5-C6-C10-C11 -73°	0.00
2	C1-C2-C5-C6 -56°; C2-C5-C6-C7 80°; C5-C6-C7-O8 38°; C6-C7-O9-H27 -176°; C5-C6-C10-C11 123°	0.46
3	C1-C2-C5-C6 -167°; C2-C5-C6-C7 171°; C5-C6-C7-O8 34°; C6-C7-O9-H27 -177°; C5-C6-C10-C11 124°	3.43
4	C1-C2-C5-C6 -175°; C2-C5-C6-C7 160°; C5-C6-C7-O8 -125°; C6-C7-O9-H27 179°; C5-C6-C10-C11 132°	5.69

CC(C)(C)C[C@@H](CF)C(=O)O

conformer	shape	energy above the lowest (kJ/mol)
1	C1-C2-C5-C6 62°; C2-C5-C6-C7 163°; C5-C6-C7-F8 179°; C5-C6-C9-O10 -52°; C6-C9-O11-H26 178°	0.00
2	C1-C2-C5-C6 54°; C2-C5-C6-C7 149°; C5-C6-C7-F8 60°; C5-C6-C9-O10 -16°; C6-C9-O11-H26 177°	3.49
3	C1-C2-C5-C6 -62°; C2-C5-C6-C7 165°; C5-C6-C7-F8 -65°; C5-C6-C9-O10 132°; C6-C9-O11-H26 -177°	4.13
4	C1-C2-C5-C6 -56°; C2-C5-C6-C7 104°; C5-C6-C7-F8 -178°; C5-C6-C9-O10 102°; C6-C9-O11-H26 178°	7.15

CC(C)[C@@H](CB(O)O)C(=O)O

conformer	shape	energy above the lowest (kJ/mol)
1	C1-C2-C4-C5 -75°; C2-C4-C5-B6 -174°; C4-C5-B6-O7 112°; C5-B6-O7-H22 179°; C5-B6-O8-H23 1°; hydrogen bond O8-H···O10 1.96 Å	0.00
2	C1-C2-C4-C5 59°; C2-C4-C5-B6 173°; C4-C5-B6-O7 -77°; C5-B6-O7-H22 1°; C5-B6-O8-H23 -178°	9.98
3	C1-C2-C4-C5 -179°; C2-C4-C5-B6 -162°; C4-C5-B6-O7 165°; C5-B6-O7-H22 -1°; C5-B6-O8-H23 -6°; hydrogen bond O8-H···O10 1.95 Å	15.17
4	C1-C2-C4-C5 64°; C2-C4-C5-B6 -169°; C4-C5-B6-O7 111°; C5-B6-O7-H22 180°; C5-B6-O8-H23 2°; hydrogen bond O8-H···O10 1.94 Å	15.18